Conformers (computed, gas phase, atoms numbered as in the SMILES, hydrogens last, ±0.4 kJ/mol)

CC(=O)O[C@H](CN)[Si](C)(C)C:

conformer: shape, energy above the lowest (kJ/mol)
- 1: C1-C2-O4-C5 -180°; C2-O4-C5-C6 -137°; O4-C5-C6-N7 62°; C5-C6-N7-H18 -59°; O4-C5-Si8-C9 -173°, 0.00
- 2: C1-C2-O4-C5 -178°; C2-O4-C5-C6 -107°; O4-C5-C6-N7 59°; C5-C6-N7-H18 51°; O4-C5-Si8-C9 63°, 0.62
- 3: C1-C2-O4-C5 180°; C2-O4-C5-C6 -86°; O4-C5-C6-N7 -180°; C5-C6-N7-H18 173°; O4-C5-Si8-C9 82°, 2.77
- 4: C1-C2-O4-C5 179°; C2-O4-C5-C6 -131°; O4-C5-C6-N7 -57°; C5-C6-N7-H18 -62°; O4-C5-Si8-C9 63°, 6.77

FC(F)(F)O/C(=C\Oc1ccccc1)C1CC1:

- 1: F1-C2-O5-C6 -63°; C2-O5-C6-C7 -97°; C6-C7-O8-C9 -153°; C7-O8-C9-C10 -155°; O5-C6-C15-C16 71°, 0.00
- 2: F1-C2-O5-C6 -46°; C2-O5-C6-C7 123°; C6-C7-O8-C9 -153°; C7-O8-C9-C10 -154°; O5-C6-C15-C16 162°, 0.40
- 3: F1-C2-O5-C6 -76°; C2-O5-C6-C7 -111°; C6-C7-O8-C9 -154°; C7-O8-C9-C10 -152°; O5-C6-C15-C16 -164°, 0.51
- 4: F1-C2-O5-C6 165°; C2-O5-C6-C7 -121°; C6-C7-O8-C9 -149°; C7-O8-C9-C10 29°; O5-C6-C15-C16 -93°, 0.53
- 5: F1-C2-O5-C6 -74°; C2-O5-C6-C7 -138°; C6-C7-O8-C9 58°; C7-O8-C9-C10 -149°; O5-C6-C15-C16 -93°, 7.72

C=C[C@H](O)[C@H](O)CN:

- 1: C1-C2-C3-O4 0°; C2-C3-O4-H13 -171°; C2-C3-C5-O6 180°; C3-C5-O6-H15 -157°; C3-C5-C7-N8 168°; hydrogen bond O4-H···O6 2.21 Å; hydrogen bond O6-H···N8 2.09 Å, 0.00
- 2: C1-C2-C3-O4 -137°; C2-C3-O4-H13 -168°; C2-C3-C5-O6 176°; C3-C5-O6-H15 -156°; C3-C5-C7-N8 168°; hydrogen bond O4-H···O6 2.18 Å; hydrogen bond O6-H···N8 2.08 Å, 2.73
- 3: C1-C2-C3-O4 -119°; C2-C3-O4-H13 -78°; C2-C3-C5-O6 65°; C3-C5-O6-H15 -164°; C3-C5-C7-N8 175°; hydrogen bond O4-H···O6 2.23 Å; hydrogen bond O6-H···N8 2.19 Å, 6.98
- 4: C1-C2-C3-O4 7°; C2-C3-O4-H13 47°; C2-C3-C5-O6 -63°; C3-C5-O6-H15 -86°; C3-C5-C7-N8 66°; hydrogen bond O6-H···N8 2.19 Å, 8.77
- 5: C1-C2-C3-O4 0°; C2-C3-O4-H13 -79°; C2-C3-C5-O6 69°; C3-C5-O6-H15 -167°; C3-C5-C7-N8 178°; hydrogen bond O4-H···O6 2.21 Å; hydrogen bond O6-H···N8 2.23 Å, 10.79